Enthalpies of isomers of C11H10N2O3S, computed (isolated molecules, 298.15 K, machine-learned potential, ±1.1 kJ/mol):

| isomer | relative enthalpy (kJ/mol) |
| --- | --- |
| CS(=O)(=O)c1cccc(/C=C/c2conn2)c1 | 0.0 |
| CS(=O)(=O)c1cccc(/C=C\c2conn2)c1 | 12.9 |